Computed geometry (gas phase, Å, at the energy minimum)

N#C[C@@]1(COC(F)(F)F)CCC[C@@H]1F, C8H9F4NO:

23
N#C[C@@]1(COC(F)(F)F)CCC[C@@H]1F
C 1.09 -1.55 1.49
H -0.12 0.24 1.97
C 0.32 0.02 -0.18
N 2.42 1.57 0.03
C 1.53 -2.07 0.11
C 0.73 -1.26 -0.93
C 1.48 0.91 -0.06
C -0.84 0.74 -0.84
H -1.69 0.07 -0.89
F -2.34 3.61 0.42
O -1.16 1.86 0.00
F -1.87 3.18 -1.64
H -0.56 1.09 -1.83
F -3.30 1.97 -0.59
F -1.23 -1.20 1.11
C -2.15 2.64 -0.45
H -0.18 -1.79 -1.21
C -0.01 -0.53 1.22
H 1.91 -1.06 2.01
H 0.70 -2.33 2.14
H 1.30 -1.05 -1.83
H 2.60 -1.91 -0.03
H 1.35 -3.14 -0.01

Rotational constants (GHz): 1.273, 0.414, 0.370

N#C[C@@]1(CO[C@@H]2[C@@H](C(N)=O)CCCN2C(=O)O)CO[C@H]2CCN[C@@H]21, C15H22N4O5:

46
N#C[C@@]1(CO[C@@H]2[C@@H](C(N)=O)CCCN2C(=O)O)CO[C@H]2CCN[C@@H]21
H 0.85 3.14 -2.44
H -0.57 2.56 -4.36
H -1.16 0.90 -4.37
H -1.74 -0.62 3.34
H -1.78 0.21 1.78
C 0.48 2.46 -0.46
H -1.32 3.73 -0.07
H -0.89 0.73 -1.95
O 0.21 -0.57 4.43
H -3.19 -1.80 1.64
O 2.02 -1.07 3.20
O -0.20 -4.56 0.42
C -0.69 1.72 -2.39
H -1.88 -2.81 2.22
H 1.86 -2.75 2.01
H 1.96 1.19 0.45
N 1.47 -3.56 1.57
H 1.72 -4.46 1.93
N 1.60 1.22 -2.54
H -1.91 -1.26 -0.41
C 0.83 -0.83 3.26
C 0.68 2.17 -1.95
C -1.60 -2.10 0.21
H 1.59 1.69 -4.60
O -1.55 2.67 -1.81
C -0.48 1.59 -3.88
H 0.28 -2.19 -0.85
H -1.57 1.98 0.14
C -1.08 2.75 -0.46
H 0.59 1.58 1.50
C 1.22 3.64 -0.02
C -2.11 -1.92 1.63
C 1.01 1.08 -3.91
H 1.62 -1.05 0.97
C 0.38 -3.54 0.76
C -1.47 -0.71 2.29
H 0.90 -0.64 5.10
C 0.54 -0.98 0.87
C -0.07 -2.19 0.19
O 0.23 0.14 0.06
N -0.01 -0.80 2.20
H 1.47 0.33 -2.06
N 1.79 4.58 0.35
H -2.00 -3.01 -0.23
H 1.08 0.05 -4.23
C 0.88 1.32 0.48

Rotational constants (GHz): 0.361, 0.171, 0.145

N#C[C@@]1(CO[C@@H]2[C@H](C(N)=O)CCCN2C(=O)O)CO[C@H]2CCN[C@H]21, C15H22N4O5:

46
N#C[C@@]1(CO[C@@H]2[C@H](C(N)=O)CCCN2C(=O)O)CO[C@H]2CCN[C@H]21
O -0.81 0.17 -0.03
C 1.47 -0.31 -0.41
H 4.93 -2.71 -0.74
H 0.43 0.47 -2.18
H 4.16 -2.62 -3.08
C 1.37 0.00 -1.92
H -1.45 1.59 3.57
H -3.14 1.27 -3.24
C -3.04 0.88 0.11
O -1.84 -2.06 2.61
H -1.47 -1.36 4.71
H 5.68 -1.22 -1.29
H -0.14 -1.74 -0.45
C 2.46 -2.00 -1.85
N 3.91 -0.98 -0.17
H 3.99 0.01 -0.35
H 3.91 -0.88 -2.96
H -3.46 3.00 0.05
H -0.50 1.79 2.09
H 0.27 -1.13 1.17
H 2.28 -2.19 0.34
C -1.49 1.54 2.49
C 4.73 -1.72 -1.14
H -3.49 2.32 2.43
C -1.73 -0.90 2.94
H -2.33 -1.11 0.56
C 1.86 0.87 0.36
C -2.68 2.33 0.43
N -3.09 1.51 -2.26
N 2.15 1.83 0.93
H 2.20 0.66 -2.21
H -2.73 2.41 -2.01
C -2.01 -0.08 0.69
N -1.82 0.17 2.10
C -2.53 2.50 1.93
H -2.23 3.52 2.17
O -3.51 -0.62 -1.68
O 1.46 -1.26 -2.54
C 0.15 -0.85 0.12
C 2.54 -1.43 -0.40
H -4.00 0.63 0.59
H -1.74 2.59 -0.06
C 3.87 -1.82 -2.40
O -1.50 -0.53 4.22
H 2.14 -3.04 -1.88
C -3.22 0.51 -1.36

Rotational constants (GHz): 0.355, 0.166, 0.141

N#CC1(CS[C@@H]2CCCNC2)C[C@H]2CCC[C@@H]2C1, C15H24N2S:

42
N#CC1(CS[C@@H]2CCCNC2)C[C@H]2CCC[C@@H]2C1
C 1.26 1.55 1.21
C 4.53 0.40 2.84
H -4.02 -2.05 -1.11
H -2.94 -1.82 -3.81
H 3.97 -1.73 2.72
H -1.35 -0.88 -2.00
H 5.52 0.63 2.43
N 0.58 0.90 -2.11
H 4.43 -1.02 1.18
H 4.67 0.21 3.90
S -1.67 -1.38 0.33
C -3.17 -1.99 -1.80
C -2.22 -0.89 -1.33
H 4.08 2.52 2.40
H -2.67 -2.96 -1.78
C -0.78 0.05 0.98
H -2.59 0.80 -3.48
C -4.33 -0.45 -3.25
H -4.66 -0.31 -4.28
C 2.49 -0.37 1.84
C 3.91 -0.83 2.12
C -2.92 0.46 -1.39
H -0.69 -0.16 2.04
H 2.95 1.76 3.51
H -2.24 1.26 -1.10
H 0.71 1.68 2.15
N -3.70 -1.76 -3.14
C 0.64 0.32 0.45
H -3.75 0.45 -0.67
H -5.23 -0.47 -2.63
C 0.59 0.63 -0.98
H -1.40 0.95 0.87
H 1.05 -1.79 0.92
H 2.22 -1.07 -0.18
H -4.00 1.64 -2.84
C -3.44 0.70 -2.80
C 3.55 1.60 2.62
H 3.25 1.14 0.55
C 2.67 1.10 1.49
H 1.92 -0.41 2.77
C 1.61 -0.88 0.71
H 1.17 2.47 0.63

Rotational constants (GHz): 1.094, 0.167, 0.160

N#C[C@@]1(CS[C@@H]2CCCNC2)C[C@H]2CCC[C@H]2C1, C15H24N2S:

42
N#C[C@@]1(CS[C@@H]2CCCNC2)C[C@H]2CCC[C@H]2C1
H -2.07 1.83 -0.10
H 0.47 -5.81 0.38
H -0.95 -0.12 -1.16
H -1.82 -4.28 -2.74
H 1.96 0.99 0.96
C -0.48 -2.93 -2.02
C 0.29 4.68 1.71
C 0.07 -2.54 -0.65
C 1.59 4.13 1.11
H 0.97 1.83 2.15
C -1.19 2.08 0.49
H 0.38 -3.15 -2.68
H -0.46 5.40 -0.17
C -0.68 4.59 0.54
H 1.15 -3.44 0.97
H 2.33 3.85 1.86
H 1.74 2.80 -0.60
H -1.04 -2.11 -2.46
S 1.19 -1.12 -0.79
C -0.09 -4.94 0.01
C -0.66 -0.10 1.57
H 0.40 5.69 2.11
C -0.20 0.90 0.60
H -0.76 -2.26 0.00
H -0.05 4.05 2.53
H 1.71 -3.93 -0.63
H 2.04 4.88 0.46
H -1.33 -6.09 -1.33
C 0.00 0.24 -0.77
H -0.50 3.26 -1.18
C -0.65 -5.24 -1.37
H -1.53 2.34 1.50
N -1.37 -4.07 -1.86
H 0.18 -5.52 -2.04
C 1.08 1.61 1.08
H -0.92 -4.77 0.69
N -1.04 -0.87 2.34
H 0.37 1.00 -1.47
H -1.73 4.68 0.83
C -0.36 3.23 -0.10
C 0.81 -3.71 -0.03
C 1.12 2.92 0.28

Rotational constants (GHz): 1.071, 0.167, 0.165